Reaction thermochemistry (calculated, gas phase, 298.15 K, machine-learned potential, ±0.6 kcal/mol):

reaction: type, ΔH (kcal/mol), Gibbs energy of reaction (kcal/mol)
CC(C)NC(=O)NCC#N + methane (C) ⇌ hydrogen cyanide (C#N) + CCNC(=O)NC(C)C: exchange of groups with methane, 5.8, 5.3
CC(C)NC(=O)NCC#N + water (O) ⇌ CC(C)NC(=O)NCC(N)=O: addition of water to the C≡N bond, -22.7, -10.9
CC(C)NC(=O)NCC#N + chlorine (ClCl) ⇌ CC(C)NC(=O)NC(Cl)C#N + hydrogen chloride (Cl): chlorination of a saturated carbon, -25.0, -24.3
CC(C)NC(=O)NCC#N + water (O) ⇌ CC(C)NC(=O)O + N#CCN: hydrolysis of the C(=O)-N bond, 1.2, -0.5
CC1CCCCC1C(N)=O + chlorine (ClCl) ⇌ CC1CCCCC1(Cl)C(N)=O + hydrogen chloride (Cl): chlorination of a saturated carbon, -32.2, -30.3
CC1CCCCC1C(N)=O + chlorine (ClCl) ⇌ CC1C(Cl)CCCC1C(N)=O + hydrogen chloride (Cl): chlorination of a saturated carbon, -31.5, -30.6
CC1CCCCC1C(N)=O + water (O) ⇌ CC1CCCCC1C(=O)O + ammonia (N): hydrolysis of the C(=O)-N bond, 0.9, 1.7
CC1CCCCC1C(N)=O + methane (C) ⇌ CC1CCCCC1C + formamide (NC=O): exchange of groups with methane, 9.2, 8.0
NCC1CCCC(CO)C1 ⇌ NCC1CCCC(C=O)C1 + hydrogen ([H][H]): loss of hydrogen from the alcohol, 16.6, 7.8
NCC1CCCC(CO)C1 + methane (C) ⇌ CC1CCCC(CO)C1 + methylamine (CN): exchange of groups with methane, 4.4, 2.5
NCC1CCCC(CO)C1 + chlorine (ClCl) ⇌ NCC1CCC(Cl)C(CO)C1 + hydrogen chloride (Cl): chlorination of a saturated carbon, -32.4, -31.8
NCC1CCCC(CO)C1 ⇌ C=C1CCCC(CN)C1 + water (O): loss of water, 6.7, -4.3
CC(CO)OC(=O)CS(C)=O ⇌ CC(C=O)OC(=O)CS(C)=O + hydrogen ([H][H]): loss of hydrogen from the alcohol, 23.8, 14.1
CC(CO)OC(=O)CS(C)=O + water (O) ⇌ CC(O)CO + CS(=O)CC(=O)O: hydrolysis of the C(=O)-O bond, 5.7, 3.4
CC(CO)OC(=O)CS(C)=O + methane (C) ⇌ CC(=O)OC(C)CO + dimethyl sulfoxide (CS(C)=O): exchange of groups with methane, 4.8, 0.5
CC(CO)OC(=O)CS(C)=O + chlorine (ClCl) ⇌ CS(=O)CC(=O)OC(CO)CCl + hydrogen chloride (Cl): chlorination of a saturated carbon, -25.4, -25.1